Conformers of CC(=O)NN1CCN(C#N)CC1, computed (gas phase, atoms numbered as in the SMILES, hydrogens last, machine-learned potential, ±0.4 kJ/mol)

conformer	shape	ΔE (kJ/mol)
1	C1-C2-N4-N5 -179°; C2-N4-N5-C6 62°	0.00
2	C1-C2-N4-N5 -3°; C2-N4-N5-C6 -115°	1.95
3	C1-C2-N4-N5 177°; C2-N4-N5-C6 -61°	2.92
4	C1-C2-N4-N5 -172°; C2-N4-N5-C6 82°	7.54
5	C1-C2-N4-N5 173°; C2-N4-N5-C6 -82°	8.57